**Computed reaction energies (gas phase, 298.15 K, from a machine-learned potential, ±0.6 kcal/mol)**

reaction: reaction enthalpy (kcal/mol)
ClCNc1coc(Cl)n1 + Cl (hydrogen chloride) → CNc1coc(Cl)n1 + ClCl (chlorine): 31.5
CNc1nc(Cl)oc1Cl + Cl (hydrogen chloride) → CNc1coc(Cl)n1 + ClCl (chlorine): 23.8
CNc1nc(Cl)oc1[N+](=O)[O-] + O (water) → CNc1coc(Cl)n1 + O[N+](=O)[O-] (nitric acid): 29.0